# Calculated conformers (gas phase, atoms numbered as in the SMILES, hydrogens last, ±0.004 eV)

## CSc1cc(C(C)(C)C)no1

| conformer | shape | relative energy (eV) |
| --- | --- | --- |
| 1 | C1-S2-C3-C4 158°; C4-C5-C6-C7 -57° | 0.000 |
| 2 | C1-S2-C3-C4 154°; C4-C5-C6-C7 58° | 0.000 |
| 3 | C1-S2-C3-C4 179°; C4-C5-C6-C7 -180° | 0.001 |
| 4 | C1-S2-C3-C4 0°; C4-C5-C6-C7 60° | 0.005 |
| 5 | C1-S2-C3-C4 -180°; C4-C5-C6-C7 121° | 0.032 |

## CSc1cc(N(C)C)no1

| conformer | shape | relative energy (eV) |
| --- | --- | --- |
| 1 | C1-S2-C3-C4 151°; C4-C5-N6-C7 -170° | 0.000 |
| 2 | C1-S2-C3-C4 -152°; C4-C5-N6-C7 -173° | 0.000 |
| 3 | C1-S2-C3-C4 2°; C4-C5-N6-C7 37° | 0.012 |

## CSc1cc(NC(C)=O)no1

| conformer | shape | relative energy (eV) |
| --- | --- | --- |
| 1 | C1-S2-C3-C4 0°; C4-C5-N6-C7 0°; C5-N6-C7-C8 -179° | 0.000 |
| 2 | C1-S2-C3-C4 179°; C4-C5-N6-C7 1°; C5-N6-C7-C8 179° | 0.015 |
| 3 | C1-S2-C3-C4 180°; C4-C5-N6-C7 180°; C5-N6-C7-C8 1° | 0.131 |
| 4 | C1-S2-C3-C4 -179°; C4-C5-N6-C7 -1°; C5-N6-C7-C8 0° | 0.162 |

## Cc1cc(C(C)C)no1

| conformer | shape | relative energy (eV) |
| --- | --- | --- |
| 1 | C3-C4-C5-C6 62° | 0.000 |
| 2 | C3-C4-C5-C6 118° | 0.046 |

## FC(F)(F)c1cc(S)on1

| conformer | shape | relative energy (eV) |
| --- | --- | --- |
| 1 | F1-C2-C5-C6 1°; C6-C7-S8-H12 179° | 0.000 |
| 2 | F1-C2-C5-C6 0°; C6-C7-S8-H12 1° | 0.029 |

## Fc1cc(C2CC2)no1

| conformer | shape | relative energy (eV) |
| --- | --- | --- |
| 1 | C3-C4-C5-C6 34° | 0.000 |
| 2 | C3-C4-C5-C6 117° | 0.014 |